Tautomers, computed (isolated molecules, 298.15 K, ±0.02 eV):

tautomer A: tautomer B; ΔH (A to B) (eV); ΔG (A to B) (eV); B at equilibrium (%)
CC(C)(C)C(=N)C(O)NCN: CC(C)(C)C(N)C(=O)NCN; -0.939; -0.943; >99
CC(C)(C)C(N)C(O)=NCN: CC(C)(C)C(N)C(=O)NCN; -0.612; -0.601; >99
CC(C)(C)C(N)=C(O)NCN: CC(C)(C)C(N)C(=O)NCN; -1.202; -1.194; >99